**Calculated bond strengths of C=CC=CCC(C)(C)C (isolated molecules, 298.15 K, ±2 kJ/mol)**

bond	radicals formed	bond dissociation enthalpy (kJ/mol)
C-C	[CH2]C=CC=C + tert-butyl radical (C[C](C)C)	281
C-H	C=CC=C[CH]C(C)(C)C + hydrogen atom ([H])	335
C-C	C=CC=CC[C](C)C + methyl radical ([CH3])	366
C-H	C=[C]C=CCC(C)(C)C + hydrogen atom ([H])	422
C-H	[CH2]C(C)(C)CC=CC=C + hydrogen atom ([H])	427
C-H	C=C[C]=CCC(C)(C)C + hydrogen atom ([H])	428
C-C	[CH]=CC=C + [CH2]C(C)(C)C	428
C-H	C=CC=[C]CC(C)(C)C + hydrogen atom ([H])	453
C-H	[CH]=CC=CCC(C)(C)C + hydrogen atom ([H])	468
C-C	vinyl radical ([CH]=C) + [CH]=CCC(C)(C)C	487